# Computed conformers (gas phase, atoms numbered as in the SMILES, hydrogens last, ±0.4 kJ/mol)

## C[C@@H](C1CCCCCC1)[C@]12CCCCCC[C@H]1CNN2

| conformer | shape | ΔE (kJ/mol) |
| --- | --- | --- |
| 1 | C1-C2-C3-C4 43°; C1-C2-C10-C11 -64° | 0.0 |
| 2 | C1-C2-C3-C4 -55°; C1-C2-C10-C11 -76° | 4.8 |
| 3 | C1-C2-C3-C4 20°; C1-C2-C10-C11 58° | 4.9 |
| 4 | C1-C2-C3-C4 -26°; C1-C2-C10-C11 63° | 5.0 |

## CC[C@@H]1C[C@@H](C=O)CO1

| conformer | shape | ΔE (kJ/mol) |
| --- | --- | --- |
| 1 | C1-C2-C3-C4 -178°; C4-C5-C6-O7 -9° | 0.0 |
| 2 | C1-C2-C3-C4 179°; C4-C5-C6-O7 -4° | 0.7 |
| 3 | C1-C2-C3-C4 64°; C4-C5-C6-O7 -9° | 2.5 |
| 4 | C1-C2-C3-C4 -179°; C4-C5-C6-O7 -120° | 4.5 |
| 5 | C1-C2-C3-C4 57°; C4-C5-C6-O7 113° | 6.2 |

## CC[C@@H]1C[C@H](C=O)CO1

| conformer | shape | ΔE (kJ/mol) |
| --- | --- | --- |
| 1 | C1-C2-C3-C4 179°; C4-C5-C6-O7 7° | 0.0 |
| 2 | C1-C2-C3-C4 180°; C4-C5-C6-O7 8° | 0.0 |
| 3 | C1-C2-C3-C4 -180°; C4-C5-C6-O7 121° | 0.5 |
| 4 | C1-C2-C3-C4 62°; C4-C5-C6-O7 12° | 1.9 |
| 5 | C1-C2-C3-C4 60°; C4-C5-C6-O7 120° | 4.2 |

## O/C=C/c1cccc(/N=N/c2cnncn2)c1

| conformer | shape | ΔE (kJ/mol) |
| --- | --- | --- |
| 1 | H18-O1-C2-C3 1°; C2-C3-C4-C5 17°; C7-C8-N9-N10 -178°; N9-N10-C11-C12 -9° | 0.0 |
| 2 | H18-O1-C2-C3 -1°; C2-C3-C4-C5 165°; C7-C8-N9-N10 -7°; N9-N10-C11-C12 21° | 0.1 |
| 3 | H18-O1-C2-C3 -2°; C2-C3-C4-C5 160°; C7-C8-N9-N10 -180°; N9-N10-C11-C12 4° | 0.3 |
| 4 | H18-O1-C2-C3 177°; C2-C3-C4-C5 161°; C7-C8-N9-N10 -177°; N9-N10-C11-C12 -5° | 3.1 |
| 5 | H18-O1-C2-C3 176°; C2-C3-C4-C5 -22°; C7-C8-N9-N10 0°; N9-N10-C11-C12 3° | 5.0 |

## O/C=C\c1cccc(/N=N/c2cnncn2)c1

| conformer | shape | ΔE (kJ/mol) |
| --- | --- | --- |
| 1 | H18-O1-C2-C3 -5°; C2-C3-C4-C5 144°; C7-C8-N9-N10 -172°; N9-N10-C11-C12 -19° | 0.0 |
| 2 | H18-O1-C2-C3 180°; C2-C3-C4-C5 -179°; C7-C8-N9-N10 4°; N9-N10-C11-C12 -23° | 0.2 |
| 3 | H18-O1-C2-C3 180°; C2-C3-C4-C5 0°; C7-C8-N9-N10 -2°; N9-N10-C11-C12 5° | 1.0 |
| 4 | H18-O1-C2-C3 6°; C2-C3-C4-C5 -140°; C7-C8-N9-N10 -3°; N9-N10-C11-C12 10° | 1.2 |
| 5 | H18-O1-C2-C3 7°; C2-C3-C4-C5 41°; C7-C8-N9-N10 180°; N9-N10-C11-C12 -1° | 1.8 |

## COC/C=C/C=C/SC

| conformer | shape | ΔE (kJ/mol) |
| --- | --- | --- |
| 1 | C1-O2-C3-C4 -68°; O2-C3-C4-C5 123°; C4-C5-C6-C7 -179°; C6-C7-S8-C9 159° | 0.0 |
| 2 | C1-O2-C3-C4 69°; O2-C3-C4-C5 -121°; C4-C5-C6-C7 -180°; C6-C7-S8-C9 176° | 0.5 |
| 3 | C1-O2-C3-C4 -180°; O2-C3-C4-C5 0°; C4-C5-C6-C7 -180°; C6-C7-S8-C9 179° | 1.3 |
| 4 | C1-O2-C3-C4 176°; O2-C3-C4-C5 125°; C4-C5-C6-C7 -179°; C6-C7-S8-C9 149° | 1.4 |
| 5 | C1-O2-C3-C4 -177°; O2-C3-C4-C5 -124°; C4-C5-C6-C7 179°; C6-C7-S8-C9 -177° | 2.2 |